Tautomeric equilibria (calculated, gas phase, 298.15 K, ±1.4 to 3 kJ/mol)

tautomer A: tautomer B; ΔH (A to B) (kJ/mol); ΔG (A to B) (kJ/mol)
C=CC(Cc1ccc(C(F)(F)F)cc1)N=O: C=CC(Cc1ccc(C(F)(F)F)cc1)=NO; -86.5; -82.3
C=CC(Cc1ccccc1)N=O: C=CC(Cc1ccccc1)=NO; -85.1; -80.3
C=CC(Cc1cccs1)N=O: C=CC(Cc1cccs1)=NO; -83.9; -79.1
C=CCC(CC(=C)C)N=O: C=CCC(CC(=C)C)=NO; -76.1; -73.6
C=CCC(CCCO)N=O: C=CCC(CCCO)=NO; -75.2; -69.3
C=CCC(N=O)c1ccc(F)cc1: C=CCC(=NO)c1ccc(F)cc1; -77.7; -74.7
C=CCC(N=O)c1cccs1: C=CCC(=NO)c1cccs1; -81.5; -78.5
C=CCCC(Br)N=O: C=CCCC(Br)=NO; -73.8; -72.0
C=CCCCN=O: C=CCCC=NO; -63.7; -63.9
CC#CC(C)N=O: CC#CC(C)=NO; -80.5; -78.7
CC#CC(CC(=O)O)N=O: CC#CC(C=C(O)O)=NO; -17.6; -14.7
CC#CC(CC(=O)O)N=O: CC#CC(CC(=O)O)=NO; -71.6; -71.4
CC#CC(CC(=O)O)N=O: CC#CC(=CC(=O)O)NO; -43.3; -41.3
CC#CC(CC(=O)O)N=O: CC#CC(C=C(O)O)N=O; 94.5; 94.2
CC#CCCN=O: CC#CCC=NO; -61.4; -60.5